# Electron affinities of radicals (computed, isolated molecules, 298.15 K, ±0.5 kcal/mol)

{"radical": "[C]#CC1CCCC(C)C1", "anion": "[C-]#CC1CCCC(C)C1", "electron_affinity_kcal_per_mol": 68.0}